**Calculated enthalpies of isomers (gas phase, 298.15 K)**

**C13H18O (±1 kJ/mol)**

isomer,ΔH relative to the lowest isomer listed (kJ/mol)
CC(C)[C@H]1C[C@@H](c2ccccc2)CO1,0
CC(C)[C@H]1C[C@H](c2ccccc2)CO1,1

**C9H6N6O3S (±1.2 kJ/mol)**

isomer,ΔH relative to the lowest isomer listed (kJ/mol)
O=[N+]([O-])c1cc(/C=C/c2nnsn2)c(/C=N/O)cn1,0
O=[N+]([O-])c1cc(/C=C/c2nnsn2)c(/C=N\O)cn1,8
O=[N+]([O-])c1cc(/C=C\c2nnsn2)c(/C=N/O)cn1,13
O=[N+]([O-])c1cc(/C=C\c2nnsn2)c(/C=N\O)cn1,20

**C10H13NSi (±0.9 kJ/mol)**

isomer,ΔH relative to the lowest isomer listed (kJ/mol)
[SiH3]/C(=C/c1ccncc1)C1CC1,0
[SiH3]/C(=C\c1ccncc1)C1CC1,1

**C13H19N (±1 kJ/mol)**

isomer,ΔH relative to the lowest isomer listed (kJ/mol)
C=C[C@H](CC#N)C[C@H](C=C)C1CCC1,0
C=C[C@H](CC#N)C[C@@H](C=C)C1CCC1,0

**C10H18O5S (±1.1 kJ/mol)**

isomer,ΔH relative to the lowest isomer listed (kJ/mol)
CS[C@H]1CC[C@@H](O)[C@](O)(CC(O)O)[C@H]1C=O,0
CS[C@H]1CC[C@H](O)[C@@](O)(CC(O)O)[C@H]1C=O,3
CS[C@H]1CC[C@H](O)[C@](O)(CC(O)O)[C@H]1C=O,6
CS[C@H]1CC[C@H](O)[C@](O)(CC(O)O)[C@@H]1C=O,11

**C5H5BrF2 (±0.8 kJ/mol)**

isomer,ΔH relative to the lowest isomer listed (kJ/mol)
FC(F)/C=C/C=C\Br,0
FC(F)/C=C/C=C/Br,2
FC(F)/C=C\C=C/Br,9
FC(F)/C=C\C=C\Br,10

**C11H13NOS (±3 kJ/mol)**

isomer,ΔH relative to the lowest isomer listed (kJ/mol)
C=CCC(=O)Nc1cccc(SC)c1,0
C=CCNC(=O)c1cccc(SC)c1,9
N#Cc1ccc(CSCCCO)cc1,19
NC[C@H](Cc1ccco1)c1cccs1,65
O=C(Cc1ccncc1)SCC1CC1,69
c1ccc(CS[C@H]2C[C@@H]3OC[C@@H]32)nc1,189

**C8H9NOS (±2 kJ/mol)**

isomer,ΔH relative to the lowest isomer listed (kJ/mol)
CSc1cc(C(C)=O)ccn1,0
CCC(=O)/N=C/c1cccs1,28